One bond to hydrogen stretched or pressed: calculated positions (Å) and forces (kcal/mol/Å, ±0.2); atoms in the order of the SMILES, hydrogens last

molecule                  bond    relaxed length (Å)  length (Å)  force on H, away from its neighbour (kcal/mol/Å)  energy above the relaxed shape (kcal/mol)
[SiH3]/C=C\C=N\[C@H]1CO1  C7–H17  1.083               0.996       88.5                                              3.5

[SiH3]/C=C\C=N\[C@H]1CO1

atom  x (Å)   y (Å)   z (Å)   Fx (kcal/mol/Å)  Fy (kcal/mol/Å)  Fz (kcal/mol/Å)
Si1   0.079   -2.054  1.274   0.3              -0.4             -0.3
C2    -0.411  -0.536  2.253   0.0              0.6              -0.2
C3    -0.417  0.734   1.811   0.3              -0.1             -0.1
C4    -0.020  1.107   0.452   -0.3             0.2              0.1
N5    0.400   0.213   -0.357  -0.4             0.4              0.7
C6    0.756   0.603   -1.671  0.9              0.9              -1.6
C7    -0.269  0.849   -2.681  81.3             1.4              -25.9
O8    0.485   1.931   -2.110  1.4              0.5              1.1
H9    1.505   -2.062  0.907   -0.1             0.0              0.0
H10   -0.140  -3.190  2.203   -0.1             0.1              0.0
H11   -0.782  -2.278  0.100   0.0              0.0              0.1
H12   -0.721  -0.689  3.281   -0.2             -0.1             0.3
H13   -0.722  1.546   2.461   -0.1             0.0              -0.1
H14   -0.092  2.152   0.149   0.1              -0.5             0.1
H15   1.718   0.216   -1.979  -0.1             0.1              0.0
H16   -0.064  0.647   -3.724  1.5              -0.1             0.1
H17   -1.223  0.814   -2.396  -84.7            -2.8             25.6